Reaction thermochemistry, calculated (isolated molecules, 298.15 K, ±0.03 eV)

| reaction | type | ΔH (eV) |
| --- | --- | --- |
| COC1C(=O)OCC1C(N)=O -> COC1C(=O)OCC1C#N + water, O | reverse of the addition of water to the C≡N bond | 0.970 |
| COC1(Cl)C(=O)OCC1C#N + hydrogen chloride, Cl -> COC1C(=O)OCC1C#N + chlorine, ClCl | reverse of the chlorination of a saturated carbon | 1.282 |
| O=CC1COC(=O)C1OCCl + hydrogen chloride, Cl -> COC1C(=O)OCC1C=O + chlorine, ClCl | reverse of the chlorination of a saturated carbon | 1.385 |
| COC1C(=O)OCC1C(=O)O + water, O -> COC1C(=O)OCC1C=O + hydrogen peroxide, OO | reverse of the oxidation of the C(=O)-H group with hydrogen peroxide | 3.838 |
| COC1C(=O)OCC1([SiH3])Cl + hydrogen chloride, Cl -> COC1C(=O)OCC1[SiH3] + chlorine, ClCl | reverse of the chlorination of a saturated carbon | 1.203 |
| COC1(Cl)C(=O)OCC1[SiH3] + hydrogen chloride, Cl -> COC1C(=O)OCC1[SiH3] + chlorine, ClCl | reverse of the chlorination of a saturated carbon | 1.355 |
| COCC1C(=O)OCC1C=NO + water, O -> COCC1C(=O)OCC1C=O + hydroxylamine, NO | reverse of the oxime formation | 0.597 |
| COCC1C(=O)OCC1C(O)OC -> COCC1C(=O)OCC1C=O + methanol, CO | reverse of the addition of methanol to the carbonyl group | 0.729 |
| COC(Cl)C1C(=O)OCC1F + hydrogen chloride, Cl -> COCC1C(=O)OCC1F + chlorine, ClCl | reverse of the chlorination of a saturated carbon | 1.440 |
| O=C1OCC(F)C1COCCl + hydrogen chloride, Cl -> COCC1C(=O)OCC1F + chlorine, ClCl | reverse of the chlorination of a saturated carbon | 1.346 |
| CC1COC(=O)C1 + dimethyl ether, COC -> COCC1COC(=O)C1 + methane, C | reverse of the exchange of groups with methane | -0.252 |
| O=C1CC(COCCl)CO1 + hydrogen chloride, Cl -> COCC1COC(=O)C1 + chlorine, ClCl | reverse of the chlorination of a saturated carbon | 1.381 |
| dimethyl ether, COC + COC(=O)C1C(=O)OCC1C -> COCC1COC(=O)C1C(=O)OC + methane, C | reverse of the exchange of groups with methane | -0.255 |
| methyl formate, COC=O + COCC1COC(=O)C1C -> COCC1COC(=O)C1C(=O)OC + methane, C | reverse of the exchange of groups with methane | -0.298 |
| C=C1C(=O)OCC1COC + hydrogen chloride, Cl -> COCC1COC(=O)C1CCl | reverse of the loss of hydrogen chloride | -0.605 |
| COCC1(Cl)COC(=O)C1CCl + hydrogen chloride, Cl -> COCC1COC(=O)C1CCl + chlorine, ClCl | reverse of the chlorination of a saturated carbon | 1.314 |
| CC1COC(=O)C1CO + dimethyl ether, COC -> COCC1COC(=O)C1CO + methane, C | reverse of the exchange of groups with methane | -0.243 |
| COCC1(Cl)COC(=O)C1CO + hydrogen chloride, Cl -> COCC1COC(=O)C1CO + chlorine, ClCl | reverse of the chlorination of a saturated carbon | 1.244 |
| COCC1COC(=O)C1c1ccc(C)c(Cl)c1 + hydrogen chloride, Cl -> COCC1COC(=O)C1c1ccc(C)cc1 + chlorine, ClCl | reverse of the chlorination of the aromatic ring | 1.318 |
| COC(Cl)C1COC(=O)C1c1ccc(C)cc1 + hydrogen chloride, Cl -> COCC1COC(=O)C1c1ccc(C)cc1 + chlorine, ClCl | reverse of the chlorination of a saturated carbon | 1.478 |
| COc1ccc(C2CCOC2=O)cc1Cl + hydrogen chloride, Cl -> COc1ccc(C2CCOC2=O)cc1 + chlorine, ClCl | reverse of the chlorination of the aromatic ring | 1.196 |
| COc1ccc(C2CCOC2=O)c(Cl)c1 + hydrogen chloride, Cl -> COc1ccc(C2CCOC2=O)cc1 + chlorine, ClCl | reverse of the chlorination of the aromatic ring | 1.300 |
| CP(C)C1C(=O)OCC1(Cl)C1CO1 + hydrogen chloride, Cl -> CP(C)C1C(=O)OCC1C1CO1 + chlorine, ClCl | reverse of the chlorination of a saturated carbon | 1.253 |
| CP(C)C1C(=O)OCC1C(O)CO -> CP(C)C1C(=O)OCC1C1CO1 + water, O | reverse of the opening of the epoxide with water | 1.043 |